# Reaction enthalpies from bond strengths (computed, gas phase, 298.15 K, bond dissociation enthalpies in kcal/mol, from a machine-learned potential, ±0.5 kcal/mol)

CSc1nc(CN)cs1 + F (hydrogen fluoride) -> CF (fluoromethane) + NCc1csc(S)n1: ΔH 14.5 kcal/mol
  broken: C-S in CSc1nc(CN)cs1 67.2, F-H in F (hydrogen fluoride) 136.3
  formed: C-F in CF (fluoromethane) 110.3, S-H in NCc1csc(S)n1 78.7

COC(C)CCF + O (water) -> CO (methanol) + COCCCF: ΔH 17.9 kcal/mol
  broken: C-C in COC(C)CCF 86.6, O-H in O (water) 118.6
  formed: C-O in CO (methanol) 91.8, C-H in COCCCF 95.5

O=Cc1ncccn1 + C (methane) -> Cc1cnc(C=O)nc1 + [H][H] (hydrogen): ΔH 9.2 kcal/mol
  broken: C-H in O=Cc1ncccn1 114.7, C-H in C (methane) 104.7
  formed: C-C in Cc1cnc(C=O)nc1 106.1, H-H in [H][H] (hydrogen) 104.1

CC(=O)n1cnnc1 + O (water) -> O=C(O)n1cnnc1 + C (methane): ΔH -5.9 kcal/mol
  broken: C-C in CC(=O)n1cnnc1 91.9, O-H in O (water) 118.6
  formed: C-O in O=C(O)n1cnnc1 111.7, C-H in C (methane) 104.7